**Computed bond dissociation enthalpy by substituent (gas phase, 298.15 K, ±0.5 kcal/mol)**

{"substituent": "cyano", "molecule": "N#CCCC(C#N)C(=O)O", "product": "[CH2]CC#N + N#C[CH]C(=O)O", "bond_dissociation_enthalpy_kcal_per_mol": 80.3}
{"substituent": "2-hydroxyethyl", "molecule": "N#CCCC(CCO)C(=O)O", "product": "[CH2]CC#N + O=C(O)[CH]CCO", "bond_dissociation_enthalpy_kcal_per_mol": 82.5}
{"substituent": "carboxy", "molecule": "N#CCCC(C(=O)O)C(=O)O", "product": "[CH2]CC#N + O=C(O)[CH]C(=O)O", "bond_dissociation_enthalpy_kcal_per_mol": 82.9}
{"substituent": "chloro", "molecule": "N#CCCC(Cl)C(=O)O", "product": "[CH2]CC#N + O=C(O)[CH]Cl", "bond_dissociation_enthalpy_kcal_per_mol": 83.0}
{"substituent": "2-oxopropyl", "molecule": "CC(=O)CC(CCC#N)C(=O)O", "product": "CC(=O)C[CH]C(=O)O + [CH2]CC#N", "bond_dissociation_enthalpy_kcal_per_mol": 84.2}
{"substituent": "H", "molecule": "N#CCCCC(=O)O", "product": "[CH2]CC#N + [CH2]C(=O)O", "bond_dissociation_enthalpy_kcal_per_mol": 88.1}
{"substituent": "methylsulfonyl", "molecule": "CS(=O)(=O)C(CCC#N)C(=O)O", "product": "CS(=O)(=O)[CH]C(=O)O + [CH2]CC#N", "bond_dissociation_enthalpy_kcal_per_mol": 89.8}